Conformers (computed, gas phase, atoms numbered as in the SMILES, hydrogens last, machine-learned potential, ±0.1 kcal/mol)

**C[C@@H]1c2[nH]cnc2C[C@@H]1C#C[C@@H]1C[C@@H]2[C@H]3NCOC[C@H]3CN[C@@H]2C1**

conformer  shape                                                                                                                      relative energy (kcal/mol)
1          C13 on C14 axial; N16 on C15 axial; C19 on C20 equatorial; C24 on C23 equatorial; C14 on C15 equatorial; C21 on C20 axial  0.00
2          C13 on C14 axial; N16 on C15 axial; C19 on C20 equatorial; C24 on C23 equatorial; C14 on C15 equatorial; C21 on C20 axial  2.84

**C[C@@H]1c2[nH]cnc2C[C@@H]1C#C[C@H]1C[C@@H]2[C@H]3NCOC[C@@H]3CN[C@H]2C1**

conformer  shape                                                                                                                                     relative energy (kcal/mol)
1          C13 on C14 equatorial; N16 on C15 equatorial; C19 on C20 equatorial; C24 on C23 equatorial; C14 on C15 equatorial; C21 on C20 equatorial  0.00
2          C13 on C14 equatorial; N16 on C15 equatorial; C19 on C20 equatorial; C24 on C23 equatorial; C14 on C15 equatorial; C21 on C20 equatorial  3.94
3          differs in other angles                                                                                                                   5.50
4          differs in other angles                                                                                                                   5.65
5          differs in other angles                                                                                                                   6.27

**C[C@@H]1c2[nH]cnc2C[C@@H]1C#C[C@H]1C[C@H]2[C@H]3NCOC[C@@H]3CN[C@@H]2C1**

conformer  shape                    relative energy (kcal/mol)
1          differs in other angles  0.00
2          differs in other angles  0.02
3          differs in other angles  1.04
4          differs in other angles  1.69
5          differs in other angles  1.71

**C=CC/C=C/C=N\C(C)C**

conformer  shape                                                                     relative energy (kcal/mol)
1          C1-C2-C3-C4 116°; C2-C3-C4-C5 -8°; C4-C5-C6-N7 180°; C6-N7-C8-C9 150°     0.00
2          C1-C2-C3-C4 -115°; C2-C3-C4-C5 -118°; C4-C5-C6-N7 -180°; C6-N7-C8-C9 89°  0.08
3          C1-C2-C3-C4 116°; C2-C3-C4-C5 117°; C4-C5-C6-N7 -179°; C6-N7-C8-C9 89°    0.09
4          C1-C2-C3-C4 -11°; C2-C3-C4-C5 116°; C4-C5-C6-N7 -180°; C6-N7-C8-C9 89°    0.21
5          C1-C2-C3-C4 -120°; C2-C3-C4-C5 120°; C4-C5-C6-N7 178°; C6-N7-C8-C9 151°   0.47

**C=CC/C=C\C=N\C(C)C**

conformer  shape                                                                     relative energy (kcal/mol)
1          C1-C2-C3-C4 -14°; C2-C3-C4-C5 109°; C4-C5-C6-N7 179°; C6-N7-C8-C9 120°    0.00
2          C1-C2-C3-C4 12°; C2-C3-C4-C5 -111°; C4-C5-C6-N7 -180°; C6-N7-C8-C9 -119°  0.00
3          C1-C2-C3-C4 -14°; C2-C3-C4-C5 99°; C4-C5-C6-N7 -178°; C6-N7-C8-C9 122°    0.01
4          C1-C2-C3-C4 115°; C2-C3-C4-C5 118°; C4-C5-C6-N7 179°; C6-N7-C8-C9 -122°   0.06
5          C1-C2-C3-C4 116°; C2-C3-C4-C5 109°; C4-C5-C6-N7 -179°; C6-N7-C8-C9 120°   0.06

**C=C[C@H]1CC[C@@H](c2ccc(C#N)cc2)CC1**

conformer  shape                                                                   relative energy (kcal/mol)
1          C1-C2-C3-C4 10°; C5-C6-C7-C8 62°; C2 on C3 axial; C7 on C6 equatorial   0.00
2          C1-C2-C3-C4 118°; C5-C6-C7-C8 62°; C2 on C3 axial; C7 on C6 equatorial  0.25
3          C1-C2-C3-C4 117°; C5-C6-C7-C8 -124°                                     4.73
4          C1-C2-C3-C4 2°; C5-C6-C7-C8 54°                                         5.47
5          C1-C2-C3-C4 114°; C5-C6-C7-C8 -125°                                     5.68